## Computed electron affinities of radicals (isolated molecules, 298.15 K, machine-learned potential, ±2 kJ/mol)

radical: anion; electron affinity (kJ/mol)
- [O]C(=O)c1ncccn1: O=C([O-])c1ncccn1; 350